## Calculated isomers (isolated molecules, 298.15 K, machine-learned potential, ±0.2 kcal/mol)

### C17H32O

isomer                                             ΔH relative to the lowest isomer listed (kcal/mol)
CC[C@@H]1CC[C@@]2(OC)CC[C@H](C(C)(C)C)C[C@@H]2C1   0.0
CC[C@@H]1CC[C@@]2(OC)CC[C@@H](C(C)(C)C)C[C@H]2C1   2.1
CC[C@@H]1CC[C@@]2(OC)CC[C@@H](C(C)(C)C)C[C@@H]2C1  5.0
CC[C@@H]1CC[C@@]2(OC)CC[C@H](C(C)(C)C)C[C@H]2C1    7.1

### C5H7F3O

isomer                     ΔH relative to the lowest isomer listed (kcal/mol)
CC[C@@H]1O[C@H]1C(F)(F)F   0.0
CC[C@@H]1O[C@@H]1C(F)(F)F  2.4

### C8H12FN

isomer                     ΔH relative to the lowest isomer listed (kcal/mol)
N#CC[C@@H]1CC[C@H](CF)C1   0.0
N#CC[C@@H]1CC[C@@H](CF)C1  0.0

### C12H9BrN2O2S

isomer                           ΔH relative to the lowest isomer listed (kcal/mol)
COC(=O)/C(=N\c1ccccc1Br)c1ccns1  0.0
COC(=O)/C(=N/c1ccccc1Br)c1ccns1  1.4